**Bond dissociation enthalpy by substituent, computed (isolated molecules, 298.15 K, machine-learned potential, ±0.6 kcal/mol)**

substituent    molecule              product                       bond dissociation enthalpy (kcal/mol)
4-pyridyl      OCC(CCCl)c1ccncc1     OC[C](CCCl)c1ccncc1 + [H]     88.8
4-aminophenyl  Nc1ccc(C(CO)CCCl)cc1  Nc1ccc([C](CO)CCCl)cc1 + [H]  89.0
methylthio     CSC(CO)CCCl           CS[C](CO)CCCl + [H]           94.0
hydroxymethyl  OCC(CO)CCCl           OC[C](CO)CCCl + [H]           95.5
tert-butyl     CC(C)(C)C(CO)CCCl     CC(C)(C)[C](CO)CCCl + [H]     96.0
aminomethyl    NCC(CO)CCCl           NC[C](CO)CCCl + [H]           98.0
H              OCCCCCl               OC[CH]CCCl + [H]              99.8

substituent      molecule                product                          bond dissociation enthalpy (kcal/mol)
trimethylsilyl   CC(=O)OCOC[Si](C)(C)C   [CH2]OC(C)=O + C[Si](C)(C)C[O]   79.8
acetoxy          CC(=O)OCOCOC(C)=O       [CH2]OC(C)=O + CC(=O)OC[O]       86.6
fluoro           CC(=O)OCOCF             [CH2]OC(C)=O + [O]CF             86.6
methoxy          COCOCOC(C)=O            COC[O] + [CH2]OC(C)=O            87.3
methylthio       CSCOCOC(C)=O            CSC[O] + [CH2]OC(C)=O            87.4
dimethylamino    CC(=O)OCOCN(C)C         [CH2]OC(C)=O + CN(C)C[O]         88.0
amino            CC(=O)OCOCN             [CH2]OC(C)=O + NC[O]             88.0
chloro           CC(=O)OCOCCl            [CH2]OC(C)=O + [O]CCl            88.0
bromo            CC(=O)OCOCBr            [CH2]OC(C)=O + [O]CBr            88.0
H                COCOC(C)=O              C[O] + [CH2]OC(C)=O              88.3
cyclopropyl      CC(=O)OCOCC1CC1         [CH2]OC(C)=O + [O]CC1CC1         88.4
ethyl            CCCOCOC(C)=O            CCC[O] + [CH2]OC(C)=O            88.5
isopropyl        CC(=O)OCOCC(C)C         [CH2]OC(C)=O + CC(C)C[O]         88.5
tert-butyl       CC(=O)OCOCC(C)(C)C      [CH2]OC(C)=O + CC(C)(C)C[O]      88.5
acetyl           CC(=O)COCOC(C)=O        CC(=O)C[O] + [CH2]OC(C)=O        88.5
carbamoyl        CC(=O)OCOCC(N)=O        [CH2]OC(C)=O + NC(=O)C[O]        88.6
vinyl            C=CCOCOC(C)=O           C=CC[O] + [CH2]OC(C)=O           88.7
fluoromethyl     CC(=O)OCOCCF            [CH2]OC(C)=O + [O]CCF            88.9
methyl           CCOCOC(C)=O             CC[O] + [CH2]OC(C)=O             89.1
formyl           CC(=O)OCOCC=O           [CH2]OC(C)=O + [O]CC=O           89.6
mercapto         CC(=O)OCOCS             [CH2]OC(C)=O + [O]CS             89.6
ethynyl          C#CCOCOC(C)=O           C#CC[O] + [CH2]OC(C)=O           89.6
hydroxy          CC(=O)OCOCO             [CH2]OC(C)=O + [O]CO             89.8
aminomethyl      CC(=O)OCOCCN            [CH2]OC(C)=O + NCC[O]            89.9
hydroxymethyl    CC(=O)OCOCCO            [CH2]OC(C)=O + [O]CCO            89.9
trifluoromethyl  CC(=O)OCOCC(F)(F)F      [CH2]OC(C)=O + [O]CC(F)(F)F      90.0
2-hydroxyethyl   CC(=O)OCOCCCO           [CH2]OC(C)=O + [O]CCCO           90.4
phenyl           CC(=O)OCOCc1ccccc1      [CH2]OC(C)=O + [O]Cc1ccccc1      90.5
carboxy          CC(=O)OCOCC(=O)O        [CH2]OC(C)=O + [O]CC(=O)O        90.8
benzyl           CC(=O)OCOCCc1ccccc1     [CH2]OC(C)=O + [O]CCc1ccccc1     90.9
nitro            CC(=O)OCOC[N+](=O)[O-]  [CH2]OC(C)=O + [O]C[N+](=O)[O-]  91.0
acetamido        CC(=O)NCOCOC(C)=O       CC(=O)NC[O] + [CH2]OC(C)=O       91.0
methoxycarbonyl  COC(=O)COCOC(C)=O       COC(=O)C[O] + [CH2]OC(C)=O       91.1
cyano            CC(=O)OCOCC#N           [CH2]OC(C)=O + N#CC[O]           91.7
methylsulfonyl   CC(=O)OCOCS(C)(=O)=O    [CH2]OC(C)=O + CS(=O)(=O)C[O]    91.8

substituent      molecule                              product                                       bond dissociation enthalpy (kcal/mol)
hydroxy          CC(=O)OC(O)NC(=O)c1ccccc1             CC(=O)OC(O)NC(=O)c1c[c]ccc1 + [H]             112.2
ethyl            CCC(NC(=O)c1ccccc1)OC(C)=O            CCC(NC(=O)c1c[c]ccc1)OC(C)=O + [H]            112.7
cyclopropyl      CC(=O)OC(NC(=O)c1ccccc1)C1CC1         CC(=O)OC(NC(=O)c1c[c]ccc1)C1CC1 + [H]         112.8
methylthio       CSC(NC(=O)c1ccccc1)OC(C)=O            CSC(NC(=O)c1c[c]ccc1)OC(C)=O + [H]            112.8
tert-butyl       CC(=O)OC(NC(=O)c1ccccc1)C(C)(C)C      CC(=O)OC(NC(=O)c1c[c]ccc1)C(C)(C)C + [H]      112.8
dimethylamino    CC(=O)OC(NC(=O)c1ccccc1)N(C)C         CC(=O)OC(NC(=O)c1c[c]ccc1)N(C)C + [H]         112.8
aminomethyl      CC(=O)OC(CN)NC(=O)c1ccccc1            CC(=O)OC(CN)NC(=O)c1c[c]ccc1 + [H]            112.9
methoxy          COC(NC(=O)c1ccccc1)OC(C)=O            COC(NC(=O)c1c[c]ccc1)OC(C)=O + [H]            112.9
H                CC(=O)OCNC(=O)c1ccccc1                CC(=O)OCNC(=O)c1c[c]ccc1 + [H]                112.9
ethynyl          C#CC(NC(=O)c1ccccc1)OC(C)=O           C#CC(NC(=O)c1c[c]ccc1)OC(C)=O + [H]           112.9
amino            CC(=O)OC(N)NC(=O)c1ccccc1             CC(=O)OC(N)NC(=O)c1c[c]ccc1 + [H]             112.9
isopropyl        CC(=O)OC(NC(=O)c1ccccc1)C(C)C         CC(=O)OC(NC(=O)c1c[c]ccc1)C(C)C + [H]         112.9
methoxycarbonyl  COC(=O)C(NC(=O)c1ccccc1)OC(C)=O       COC(=O)C(NC(=O)c1c[c]ccc1)OC(C)=O + [H]       112.9
mercapto         CC(=O)OC(S)NC(=O)c1ccccc1             CC(=O)OC(S)NC(=O)c1c[c]ccc1 + [H]             112.9
vinyl            C=CC(NC(=O)c1ccccc1)OC(C)=O           C=CC(NC(=O)c1c[c]ccc1)OC(C)=O + [H]           113.0
methyl           CC(=O)OC(C)NC(=O)c1ccccc1             CC(=O)OC(C)NC(=O)c1c[c]ccc1 + [H]             113.0
fluoro           CC(=O)OC(F)NC(=O)c1ccccc1             CC(=O)OC(F)NC(=O)c1c[c]ccc1 + [H]             113.0
chloro           CC(=O)OC(Cl)NC(=O)c1ccccc1            CC(=O)OC(Cl)NC(=O)c1c[c]ccc1 + [H]            113.0
hydroxymethyl    CC(=O)OC(CO)NC(=O)c1ccccc1            CC(=O)OC(CO)NC(=O)c1c[c]ccc1 + [H]            113.0
bromo            CC(=O)OC(Br)NC(=O)c1ccccc1            CC(=O)OC(Br)NC(=O)c1c[c]ccc1 + [H]            113.0
formyl           CC(=O)OC(C=O)NC(=O)c1ccccc1           CC(=O)OC(C=O)NC(=O)c1c[c]ccc1 + [H]           113.0
carbamoyl        CC(=O)OC(NC(=O)c1ccccc1)C(N)=O        CC(=O)OC(NC(=O)c1c[c]ccc1)C(N)=O + [H]        113.0
acetoxy          CC(=O)OC(NC(=O)c1ccccc1)OC(C)=O       CC(=O)OC(NC(=O)c1c[c]ccc1)OC(C)=O + [H]       113.0
methylsulfonyl   CC(=O)OC(NC(=O)c1ccccc1)S(C)(=O)=O    CC(=O)OC(NC(=O)c1c[c]ccc1)S(C)(=O)=O + [H]    113.0
cyano            CC(=O)OC(C#N)NC(=O)c1ccccc1           CC(=O)OC(C#N)NC(=O)c1c[c]ccc1 + [H]           113.1
trifluoromethyl  CC(=O)OC(NC(=O)c1ccccc1)C(F)(F)F      CC(=O)OC(NC(=O)c1c[c]ccc1)C(F)(F)F + [H]      113.1
acetyl           CC(=O)OC(NC(=O)c1ccccc1)C(C)=O        CC(=O)OC(NC(=O)c1c[c]ccc1)C(C)=O + [H]        113.1
acetamido        CC(=O)NC(NC(=O)c1ccccc1)OC(C)=O       CC(=O)NC(NC(=O)c1c[c]ccc1)OC(C)=O + [H]       113.1
carboxy          CC(=O)OC(NC(=O)c1ccccc1)C(=O)O        CC(=O)OC(NC(=O)c1c[c]ccc1)C(=O)O + [H]        113.1
nitro            CC(=O)OC(NC(=O)c1ccccc1)[N+](=O)[O-]  CC(=O)OC(NC(=O)c1c[c]ccc1)[N+](=O)[O-] + [H]  113.2